# Computed conformers (gas phase, atoms numbered as in the SMILES, hydrogens last, from a machine-learned potential, ±0.1 kcal/mol)

## NNc1cc(C(=O)c2ccccc2)ccc1C(=O)N[C@@H]1CCCO1

| conformer | shape | ΔE (kcal/mol) |
| --- | --- | --- |
| 1 | H25-N1-N2-C3 105°; N1-N2-C3-C4 21°; C4-C5-C6-O7 147°; C5-C6-C8-C9 -29°; C15-C16-C17-O18 167°; hydrogen bond N2-H···O18 1.85 Å | 0.00 |
| 2 | H25-N1-N2-C3 142°; N1-N2-C3-C4 -15°; C4-C5-C6-O7 32°; C5-C6-C8-C9 -154°; C15-C16-C17-O18 156°; hydrogen bond N2-H···O18 1.90 Å | 0.02 |
| 3 | H25-N1-N2-C3 77°; N1-N2-C3-C4 -17°; C4-C5-C6-O7 -148°; C5-C6-C8-C9 -150°; C15-C16-C17-O18 154°; hydrogen bond N2-H···O18 1.93 Å | 0.05 |
| 4 | H25-N1-N2-C3 -138°; N1-N2-C3-C4 20°; C4-C5-C6-O7 -148°; C5-C6-C8-C9 31°; C15-C16-C17-O18 169°; hydrogen bond N2-H···O18 1.85 Å | 0.09 |
| 5 | H25-N1-N2-C3 -99°; N1-N2-C3-C4 -16°; C4-C5-C6-O7 30°; C5-C6-C8-C9 31°; C15-C16-C17-O18 151°; hydrogen bond N2-H···O18 1.91 Å | 0.67 |

## NNc1cc(C(F)(F)F)c2cc(NC(=O)c3ccsc3)ccc2c1

| conformer | shape | ΔE (kcal/mol) |
| --- | --- | --- |
| 1 | H25-N1-N2-C3 35°; N1-N2-C3-C4 -162°; C4-C5-C6-F7 0°; C11-C12-N13-C14 -172°; C12-N13-C14-O15 -1° | 0.00 |
| 2 | H25-N1-N2-C3 35°; N1-N2-C3-C4 -162°; C4-C5-C6-F7 120°; C11-C12-N13-C14 175°; C12-N13-C14-O15 -2° | 0.09 |
| 3 | H25-N1-N2-C3 82°; N1-N2-C3-C4 162°; C4-C5-C6-F7 0°; C11-C12-N13-C14 5°; C12-N13-C14-O15 0° | 0.60 |
| 4 | H25-N1-N2-C3 33°; N1-N2-C3-C4 33°; C4-C5-C6-F7 -120°; C11-C12-N13-C14 -170°; C12-N13-C14-O15 0° | 1.20 |
| 5 | H25-N1-N2-C3 32°; N1-N2-C3-C4 33°; C4-C5-C6-F7 -120°; C11-C12-N13-C14 179°; C12-N13-C14-O15 4° | 1.36 |

## NNc1cc(C(F)F)cnc1[C@@H](O)/N=N/c1cccnn1

| conformer | shape | ΔE (kcal/mol) |
| --- | --- | --- |
| 1 | H22-N1-N2-C3 147°; N1-N2-C3-C4 -20°; C4-C5-C6-F7 167°; N10-C11-C12-O13 3°; C11-C12-O13-H29 6°; hydrogen bond N2-H···N14 2.01 Å; hydrogen bond O13-H···N10 1.93 Å | 0.00 |
| 2 | H22-N1-N2-C3 -98°; N1-N2-C3-C4 -7°; C4-C5-C6-F7 42°; N10-C11-C12-O13 8°; C11-C12-O13-H29 -1°; hydrogen bond N2-H···N14 2.20 Å; hydrogen bond O13-H···N10 1.90 Å | 1.13 |
| 3 | H22-N1-N2-C3 79°; N1-N2-C3-C4 -17°; C4-C5-C6-F7 27°; N10-C11-C12-O13 132°; C11-C12-O13-H29 144°; hydrogen bond N2-H···O13 2.07 Å; hydrogen bond O13-H···N15 1.95 Å | 1.38 |
| 4 | H22-N1-N2-C3 78°; N1-N2-C3-C4 -12°; C4-C5-C6-F7 32°; N10-C11-C12-O13 -8°; C11-C12-O13-H29 16°; hydrogen bond N2-H···N14 2.18 Å; hydrogen bond O13-H···N10 1.99 Å | 2.12 |
| 5 | H22-N1-N2-C3 44°; N1-N2-C3-C4 10°; C4-C5-C6-F7 28°; N10-C11-C12-O13 119°; C11-C12-O13-H29 49°; hydrogen bond N2-H···N14 2.14 Å | 3.74 |

## NNc1cc(C(N)=O)c([C@@H](F)C(F)F)c(NC[C@@H]2CCCN2)n1

| conformer | shape | ΔE (kcal/mol) |
| --- | --- | --- |
| 1 | H24-N1-N2-C3 85°; N1-N2-C3-C4 165°; C4-C5-C6-N7 41°; C5-C6-N7-H28 13°; C5-C9-C10-F11 143° | 0.00 |
| 2 | H24-N1-N2-C3 -31°; N1-N2-C3-C4 166°; C4-C5-C6-N7 -128°; C5-C6-N7-H28 9°; C5-C9-C10-F11 129° | 0.58 |
| 3 | H24-N1-N2-C3 -26°; N1-N2-C3-C4 164°; C4-C5-C6-N7 41°; C5-C6-N7-H28 13°; C5-C9-C10-F11 142° | 1.37 |
| 4 | H24-N1-N2-C3 96°; N1-N2-C3-C4 20°; C4-C5-C6-N7 41°; C5-C6-N7-H28 179°; C5-C9-C10-F11 144° | 1.93 |
| 5 | H24-N1-N2-C3 28°; N1-N2-C3-C4 -165°; C4-C5-C6-N7 -53°; C5-C6-N7-H28 -174°; C5-C9-C10-F11 -33° | 2.25 |

## NNc1cc(C(N)=O)c([C@@H](F)C(F)F)c(NC[C@H]2CCCN2)n1

| conformer | shape | ΔE (kcal/mol) |
| --- | --- | --- |
| 1 | H24-N1-N2-C3 -89°; N1-N2-C3-C4 -165°; C4-C5-C6-N7 42°; C5-C6-N7-H28 177°; C5-C9-C10-F11 143° | 0.00 |
| 2 | H24-N1-N2-C3 -32°; N1-N2-C3-C4 166°; C4-C5-C6-N7 130°; C5-C6-N7-H28 -171°; C5-C9-C10-F11 127° | 2.90 |
| 3 | H24-N1-N2-C3 -79°; N1-N2-C3-C4 -166°; C4-C5-C6-N7 40°; C5-C6-N7-H28 175°; C5-C9-C10-F11 130°; hydrogen bond N22-H···N23 2.15 Å | 3.26 |
| 4 | H24-N1-N2-C3 -28°; N1-N2-C3-C4 165°; C4-C5-C6-N7 -46°; C5-C6-N7-H28 -17°; C5-C9-C10-F11 147° | 3.29 |
| 5 | H24-N1-N2-C3 -28°; N1-N2-C3-C4 164°; C4-C5-C6-N7 114°; C5-C6-N7-H28 17°; C5-C9-C10-F11 -21° | 4.68 |

## NNc1cc([C@@H](O)[C@@H]2CCC[C@@](Cl)(C(=O)O)[C@@H]2O)ncn1

| conformer | shape | ΔE (kcal/mol) |
| --- | --- | --- |
| 1 | H22-N1-N2-C3 -76°; N1-N2-C3-C4 -169°; C4-C5-C6-O7 170°; C5-C6-O7-H27 11°; C5-C6-C8-C9 -61°; C6 on C8 equatorial; Cl13 on C12 equatorial; C14 on C12 axial; O18 on C17 axial; hydrogen bond O7-H···N19 1.94 Å; hydrogen bond O18-H···O7 1.89 Å | 0.00 |
| 2 | H22-N1-N2-C3 43°; N1-N2-C3-C4 16°; C4-C5-C6-O7 147°; C5-C6-O7-H27 30°; C5-C6-C8-C9 180°; C6 on C8 equatorial; Cl13 on C12 equatorial; C14 on C12 axial; O18 on C17 axial; hydrogen bond O7-H···N19 2.07 Å | 0.52 |
| 3 | H22-N1-N2-C3 -38°; N1-N2-C3-C4 171°; C4-C5-C6-O7 168°; C5-C6-O7-H27 13°; C5-C6-C8-C9 -59°; C6 on C8 equatorial; Cl13 on C12 equatorial; C14 on C12 axial; O18 on C17 axial; hydrogen bond O7-H···N19 1.94 Å; hydrogen bond O18-H···O7 1.90 Å | 0.73 |
| 4 | H22-N1-N2-C3 -36°; N1-N2-C3-C4 169°; C4-C5-C6-O7 168°; C5-C6-O7-H27 11°; C5-C6-C8-C9 -81°; C6 on C8 equatorial; Cl13 on C12 equatorial; C14 on C12 axial; O18 on C17 axial; hydrogen bond O7-H···N19 1.96 Å | 3.81 |
| 5 | H22-N1-N2-C3 32°; N1-N2-C3-C4 -168°; C4-C5-C6-O7 -26°; C5-C6-O7-H27 -167°; C5-C6-C8-C9 -173°; C6 on C8 equatorial; Cl13 on C12 equatorial; C14 on C12 axial; O18 on C17 axial | 4.15 |